## Calculated bond lengths and angles (gas phase, atoms numbered as in the SMILES, hydrogens last)

### C[C@H](CNC(=O)N[C@H]1COCSC[C@H]2COCC[C@@H]21)c1ncsn1

bond,length (Å)
C1-C2,1.529
C2-C3,1.529
C3-N4,1.445
N4-C5,1.366
C5=O6,1.222
C5-N7,1.382
N7-C8,1.455
C8-C9,1.525
C9-O10,1.420
O10-C11,1.404
C11-S12,1.804
S12-C13,1.808
C13-C14,1.541
C14-C15,1.529
C15-O16,1.412
O16-C17,1.431
C17-C18,1.520
C18-C19,1.527
C2-C20,1.501
C20:N21,1.373
N21:C22,1.305
C22:S23,1.703
S23:N24,1.648
C19-C8,1.534
N24:C20,1.318
C19-C14,1.543

angle,value (degrees)
C1-C2-C3,112.6
C1-C2-C20,109.8
C3-C2-C20,112.4
C2-C3-N4,114.2
C3-N4-C5,120.8
N4-C5-O6,123.4
N4-C5-N7,113.9
O6-C5-N7,122.7
C5-N7-C8,118.8
N7-C8-C9,109.3
N7-C8-C19,108.9
C9-C8-C19,117.2
C8-C9-O10,113.1
C9-O10-C11,115.8

### C[C@H](CNC(=O)N[C@H]1COCSC[C@@H]2COCC[C@H]21)c1ncsn1

bond,length (Å)
C1-C2,1.523
C2-C3,1.528
C3-N4,1.449
N4-C5,1.368
C5=O6,1.221
C5-N7,1.377
N7-C8,1.444
C8-C9,1.547
C9-O10,1.416
O10-C11,1.396
C11-S12,1.805
S12-C13,1.811
C13-C14,1.527
C14-C15,1.532
C15-O16,1.407
O16-C17,1.416
C17-C18,1.513
C18-C19,1.532
C2-C20,1.500
C20:N21,1.370
N21:C22,1.306
C22:S23,1.702
S23:N24,1.647
C19-C8,1.542
N24:C20,1.319
C19-C14,1.532

angle,value (degrees)
C1-C2-C3,110.5
C1-C2-C20,111.7
C3-C2-C20,109.2
C2-C3-N4,110.1
C3-N4-C5,118.9
N4-C5-O6,122.3
N4-C5-N7,114.2
O6-C5-N7,123.5
C5-N7-C8,119.9
N7-C8-C9,111.5
N7-C8-C19,112.4
C9-C8-C19,117.5
C8-C9-O10,116.1
C9-O10-C11,116.3

### C=C[C@H]1[C@H](F)C[C@@H](NOCC)CN[C@]1(CN)N(C)C

bond,length (Å)
C1=C2,1.332
C2-C3,1.512
C3-C4,1.534
C4-F5,1.404
C4-C6,1.526
C6-C7,1.521
C7-N8,1.464
N8-O9,1.439
O9-C10,1.419
C10-C11,1.510
C7-C12,1.521
C12-N13,1.454
N13-C14,1.444
C14-C15,1.549
C15-N16,1.466
C14-N17,1.487
N17-C18,1.453
N17-C19,1.451
C14-C3,1.579

angle,value (degrees)
C1-C2-C3,127.2
C2-C3-C4,112.6
C2-C3-C14,112.1
C4-C3-C14,112.9
C3-C4-F5,107.1
C3-C4-C6,115.5
F5-C4-C6,103.4
C4-C6-C7,118.3
C6-C7-N8,108.3
C6-C7-C12,111.6
N8-C7-C12,112.1
C7-N8-O9,107.0
N8-O9-C10,108.1
O9-C10-C11,107.1

### C=C[C@H]1[C@@H](F)C[C@H](NOCC)CN[C@]1(CN)N(C)C

bond,length (Å)
C1=C2,1.332
C2-C3,1.501
C3-C4,1.530
C4-F5,1.402
C4-C6,1.515
C6-C7,1.533
C7-N8,1.465
N8-O9,1.437
O9-C10,1.421
C10-C11,1.509
C7-C12,1.537
C12-N13,1.454
N13-C14,1.460
C14-C15,1.549
C15-N16,1.451
C14-N17,1.474
N17-C18,1.452
N17-C19,1.454
C14-C3,1.552

angle,value (degrees)
C1-C2-C3,123.7
C2-C3-C4,112.1
C2-C3-C14,112.1
C4-C3-C14,112.0
C3-C4-F5,107.1
C3-C4-C6,117.1
F5-C4-C6,106.4
C4-C6-C7,116.0
C6-C7-N8,108.2
C6-C7-C12,115.4
N8-C7-C12,112.8
C7-N8-O9,106.9
N8-O9-C10,108.5
O9-C10-C11,107.0

### C/N=C(\CC(=O)OC)C1CC1

bond,length (Å)
C1-N2,1.455
N2=C3,1.271
C3-C4,1.521
C4-C5,1.508
C5=O6,1.204
C5-O7,1.343
O7-C8,1.433
C3-C9,1.486
C9-C10,1.513
C10-C11,1.491
C11-C9,1.507

angle,value (degrees)
C1-N2-C3,119.8
N2-C3-C4,125.7
N2-C3-C9,119.7
C4-C3-C9,114.6
C3-C4-C5,109.6
C4-C5-O6,125.3
C4-C5-O7,111.0
O6-C5-O7,123.7
C5-O7-C8,114.4
C3-C9-C10,118.2
C3-C9-C11,118.9
C10-C9-C11,59.2
C9-C10-C11,60.2
C10-C11-C9,60.6